Deprotonation enthalpies (computed, isolated molecules, 298.15 K, machine-learned potential, ±0.03 eV)

**NC(=O)C(Br)NC(=O)c1ccccc1**

ion formed	atom	deprotonation enthalpy (eV)
NC(=O)C(Br)[N-]C(=O)c1ccccc1	N	14.445
[NH-]C(=O)C(Br)NC(=O)c1ccccc1	N	14.825
NC(=O)[C-](Br)NC(=O)c1ccccc1	C	15.472

**NC(=O)C(C=O)NC(=O)c1ccccc1**

ion formed	atom	deprotonation enthalpy (eV)
NC(=O)[C-](C=O)NC(=O)c1ccccc1	C	14.370
NC(=O)C(C=O)[N-]C(=O)c1ccccc1	N	14.581
[NH-]C(=O)C(C=O)NC(=O)c1ccccc1	N	14.845

**NC(=O)C(Cl)NC(=O)c1ccccc1**

ion formed	atom	deprotonation enthalpy (eV)
NC(=O)C(Cl)[N-]C(=O)c1ccccc1	N	14.525
[NH-]C(=O)C(Cl)NC(=O)c1ccccc1	N	14.849
NC(=O)[C-](Cl)NC(=O)c1ccccc1	C	15.413